Electron affinities of radicals (computed, isolated molecules, 298.15 K, ±0.5 kcal/mol)

radical: anion | electron affinity (kcal/mol)
- C=C[C](C=O)OC=CC#CC: C=C[C-](C=O)OC=CC#CC | 48.9